**Interaction energies of C[NH3+] and O, H···O (calculated, isolated molecules, molecules kept rigid in the shapes that they have in contact, zero with the same shapes far apart, ±0.4 kJ/mol)**

distance (Å): energy (kJ/mol)
- 1.31: -37.9
- 1.51: -71.1
- 1.71: -78.1
- 1.91: -74.3
- 2.11: -66.9
- 2.41: -54.9
- 2.71: -44.9
- 3.21: -33.0
- 3.71: -25.3
- 4.71: -16.4
- 5.71: -11.6
- 7.71: -6.6